Computed enthalpies of homolysis (gas phase, 298.15 K, from a machine-learned potential, ±0.5 kcal/mol)

CC(C)(C)C1CCCC(CN)C1:

bond: radicals formed, enthalpy of homolysis (kcal/mol)
C-C: methyl radical ([CH3]) + C[C](C)C1CCCC(CN)C1, 85.5
C-C: tert-butyl radical (C[C](C)C) + NCC1C[CH]CCC1, 83.2
C-C: CC(C)(C)C1C[CH]CCC1 + [CH2]N, 81.5
C-N: [CH2]C1CCCC(C(C)(C)C)C1 + amino radical ([NH2]), 85.8
C-H: [CH2]C(C)(C)C1CCCC(CN)C1 + hydrogen atom ([H]), 101.5
C-H: CC(C)(C)[C]1CCCC(CN)C1 + hydrogen atom ([H]), 97.2
C-H: CC(C)(C)C1[CH]CCC(CN)C1 + hydrogen atom ([H]), 98.4
C-H: CC(C)(C)C1C[CH]CC(CN)C1 + hydrogen atom ([H]), 98.7
C-H: CC(C)(C)C1CC[CH]C(CN)C1 + hydrogen atom ([H]), 99.3
C-H: CC(C)(C)C1CCC[C](CN)C1 + hydrogen atom ([H]), 97.4
C-H: CC(C)(C)C1CCCC([CH]N)C1 + hydrogen atom ([H]), 92.1
N-H: CC(C)(C)C1CCCC(C[NH])C1 + hydrogen atom ([H]), 99.0
C-H: CC(C)(C)C1[CH]C(CN)CCC1 + hydrogen atom ([H]), 98.4

CC(C)(C)C1CCCC(CO)C1:

C-C: methyl radical ([CH3]) + C[C](C)C1CCCC(CO)C1, 85.5
C-C: tert-butyl radical (C[C](C)C) + OCC1C[CH]CCC1, 83.2
C-C: CC(C)(C)C1C[CH]CCC1 + [CH2]O, 86.0
C-O: [CH2]C1CCCC(C(C)(C)C)C1 + hydroxyl radical ([OH]), 94.5
C-H: [CH2]C(C)(C)C1CCCC(CO)C1 + hydrogen atom ([H]), 101.6
C-H: CC(C)(C)[C]1CCCC(CO)C1 + hydrogen atom ([H]), 97.4
C-H: CC(C)(C)C1[CH]CCC(CO)C1 + hydrogen atom ([H]), 98.5
C-H: CC(C)(C)C1C[CH]CC(CO)C1 + hydrogen atom ([H]), 98.8
C-H: CC(C)(C)C1CC[CH]C(CO)C1 + hydrogen atom ([H]), 99.4
C-H: CC(C)(C)C1CCC[C](CO)C1 + hydrogen atom ([H]), 97.4
C-H: CC(C)(C)C1CCCC([CH]O)C1 + hydrogen atom ([H]), 95.2
O-H: CC(C)(C)C1CCCC(C[O])C1 + hydrogen atom ([H]), 104.4
C-H: CC(C)(C)C1[CH]C(CO)CCC1 + hydrogen atom ([H]), 98.3

CC(C)(C)C1CCCC(F)C1:

C-C: methyl radical ([CH3]) + C[C](C)C1CCCC(F)C1, 85.7
C-C: tert-butyl radical (C[C](C)C) + FC1C[CH]CCC1, 83.2
C-F: CC(C)(C)C1C[CH]CCC1 + fluorine atom ([F]), 115.7
C-H: [CH2]C(C)(C)C1CCCC(F)C1 + hydrogen atom ([H]), 101.7
C-H: CC(C)(C)[C]1CCCC(F)C1 + hydrogen atom ([H]), 97.4
C-H: CC(C)(C)C1[CH]CCC(F)C1 + hydrogen atom ([H]), 98.7
C-H: CC(C)(C)C1C[CH]CC(F)C1 + hydrogen atom ([H]), 98.9
C-H: CC(C)(C)C1CC[CH]C(F)C1 + hydrogen atom ([H]), 100.2
C-H: CC(C)(C)C1CCC[C](F)C1 + hydrogen atom ([H]), 98.2
C-H: CC(C)(C)C1[CH]C(F)CCC1 + hydrogen atom ([H]), 99.7